# Bond dissociation enthalpies (computed, gas phase, 298.15 K, some bonds left out, ±0.5 kcal/mol)

## Cc1scnc1C=NO

bond,radicals formed,bond dissociation enthalpy (kcal/mol)
C-C,[CH3] + ON=Cc1[c]scn1,109.4
C-C,Cc1[c]ncs1 + [CH]=NO,114.4
N-O,Cc1scnc1C=[N] + [OH],62.2
C-H,[CH2]c1scnc1C=NO + [H],85.9
C-H,Cc1s[c]nc1C=NO + [H],111.5
O-H,Cc1scnc1C=N[O] + [H],84.8

## Cc1scnc1Cl

bond,radicals formed,bond dissociation enthalpy (kcal/mol)
C-C,[CH3] + Clc1[c]scn1,111.7
C-Cl,Cc1[c]ncs1 + [Cl],97.4
C-H,[CH2]c1scnc1Cl + [H],87.3

## Cc1snc(NC(F)F)c1Br

bond,radicals formed,bond dissociation enthalpy (kcal/mol)
C-C,[CH3] + FC(F)Nc1ns[c]c1Br,111.2
C-N,Cc1sn[c]c1Br + [NH]C(F)F,109.2
C-N,Cc1snc([NH])c1Br + F[CH]F,87.2
C-F,Cc1snc(N[CH]F)c1Br + [F],119.7
C-Br,Cc1[c]c(NC(F)F)ns1 + [Br],85.9
C-H,[CH2]c1snc(NC(F)F)c1Br + [H],89.4
N-H,Cc1snc([N]C(F)F)c1Br + [H],95.9
C-H,Cc1snc(N[C](F)F)c1Br + [H],103.4

## Cc1snnc1CO

bond,radicals formed,bond dissociation enthalpy (kcal/mol)
C-C,[CH3] + OCc1[c]snn1,110.2
C-C,Cc1[c]nns1 + [CH2]O,104.1
C-O,[CH2]c1nnsc1C + [OH],82.8
C-H,[CH2]c1snnc1CO + [H],89.0
C-H,Cc1snnc1[CH]O + [H],85.9
O-H,Cc1snnc1C[O] + [H],106.1

## Cc1snnc1NC(=O)CB(O)O

bond,radicals formed,bond dissociation enthalpy (kcal/mol)
C-C,[CH3] + O=C(CB(O)O)Nc1[c]snn1,108.6
C-N,Cc1[c]nns1 + [NH]C(=O)CB(O)O,115.9
C-N,Cc1snnc1[NH] + O=[C]CB(O)O,84.4
C-C,Cc1snnc1N[C]=O + [CH2]B(O)O,90.8
C-B,[CH2]C(=O)Nc1nnsc1C + O[B]O,105.9
B-O,Cc1snnc1NC(=O)C[B]O + [OH],150.7
C-H,[CH2]c1snnc1NC(=O)CB(O)O + [H],89.9
N-H,Cc1snnc1[N]C(=O)CB(O)O + [H],99.6
C-H,Cc1snnc1NC(=O)[CH]B(O)O + [H],93.7
O-H,Cc1snnc1NC(=O)CB([O])O + [H],116.6

## ClC#Cc1ccccc1

bond,radicals formed,bond dissociation enthalpy (kcal/mol)
C-Cl,[Cl] + [C]#Cc1ccccc1,107.4
C-C,[C]#CCl + [c]1ccccc1,139.2
C-H,ClC#Cc1[c]cccc1 + [H],113.9
C-H,ClC#Cc1c[c]ccc1 + [H],112.9
C-H,ClC#Cc1cc[c]cc1 + [H],113.0

## ClC#Cc1nnc(Cl)[nH]1

bond,radicals formed,bond dissociation enthalpy (kcal/mol)
C-Cl,[Cl] + [C]#Cc1nnc(Cl)[nH]1,108.3
C-C,[C]#CCl + Clc1nn[c][nH]1,143.1
C-Cl,ClC#Cc1nn[c][nH]1 + [Cl],99.0
N-H,ClC#CC1=NN=C(Cl)[N]1 + [H],94.6

## ClC#Cc1nnsn1

bond,radicals formed,bond dissociation enthalpy (kcal/mol)
C-Cl,[Cl] + [C]#Cc1nnsn1,111.3
C-C,[C]#CCl + [c]1nnsn1,139.9